## Calculated geometry (gas phase, Å, at the energy minimum)

24
C9H10N4O
C 2.731 2.037 0.631
N -3.940 0.484 -0.665
C 0.000 -1.265 -0.642
C 1.898 1.008 0.324
H -2.926 -1.333 -1.123
H -1.155 -2.178 0.961
H 4.759 -0.366 0.578
H 0.076 -3.236 0.264
O 4.000 1.551 0.759
C -0.145 -2.209 0.552
C 0.467 1.104 0.124
N 2.667 -0.162 0.265
H -0.633 -1.607 -1.464
H 1.028 -1.291 -0.991
C -1.808 0.473 -0.377
H 0.549 -1.918 1.339
N -2.318 1.699 -0.037
C -2.859 -0.318 -0.782
C -0.383 0.146 -0.291
H -4.903 0.284 -0.864
C 3.865 0.230 0.524
N -3.603 1.701 -0.215
H 0.043 2.076 0.348
H 2.593 3.091 0.781
SMILES: CC/C(=C\c1cocn1)c1c[nH]nn1